# Proton affinities, calculated (isolated molecules, 298.15 K, ±1.9 kJ/mol)

## CNC(=O)C(N)CO

ion formed: atom; proton affinity (kJ/mol)
CNC(=[OH+])C(N)CO: O; 933
CNC(=O)C([NH3+])CO: N; 933

## OCC(=S)CC1CCC1

OCC(=[SH+])CC1CCC1: S; 858

## O=C(O)CC#CCBr

OC(=[OH+])CC#CCBr: O; 817
O=C([OH2+])CC#CCBr: O; 737

## NC1COO1

[NH3+]C1COO1: N; 836
NC1C[OH+]O1: O; 759

## Nc1cccc(Cl)c1

[NH3+]c1cccc(Cl)c1: N; 861

## C1CCc2onnc2C1

C1CCc2on[nH+]c2C1: N; 850
C1CCc2o[nH+]nc2C1: N; 825